A relaxed molecule, calculated positions (Å). Atoms in the order of the SMILES, hydrogens last

CC(C)(C)[C@@H]1CC[C@@H]1c1cccs1

C1: at (2.569, 1.354, -0.298)
C2: at (1.099, 1.023, -0.031)
C3: at (0.534, 2.021, 0.977)
C4: at (0.333, 1.148, -1.348)
C5: at (1.063, -0.376, 0.589)
C6: at (1.472, -1.638, -0.199)
C7: at (0.528, -2.444, 0.719)
C8: at (-0.230, -1.135, 1.062)
C9: at (-1.492, -0.922, 0.290)
C10: at (-2.538, -0.106, 0.631)
C11: at (-3.574, -0.076, -0.342)
C12: at (-3.305, -0.883, -1.410)
S13: at (-1.802, -1.684, -1.226)
H14: at (2.663, 2.358, -0.715)
H15: at (3.154, 1.312, 0.622)
H16: at (3.005, 0.652, -1.012)
H17: at (-0.518, 1.820, 1.178)
H18: at (1.080, 1.972, 1.922)
H19: at (0.614, 3.040, 0.595)
H20: at (0.502, 2.143, -1.766)
H21: at (-0.740, 1.021, -1.213)
H22: at (0.674, 0.420, -2.083)
H23: at (1.698, -0.334, 1.480)
H24: at (2.526, -1.908, -0.207)
H25: at (1.102, -1.615, -1.223)
H26: at (1.053, -2.827, 1.592)
H27: at (-0.057, -3.247, 0.274)
H28: at (-0.466, -0.985, 2.115)
H29: at (-2.558, 0.455, 1.553)
H30: at (-4.477, 0.507, -0.250)
H31: at (-3.913, -1.063, -2.280)

Angles: C1–C2–C3 109°, C1–C2–C4 108°, C1–C2–C5 107°, C3–C2–C4 109°, C3–C2–C5 109°, C4–C2–C5 114°, C2–C5–C6 122°, C2–C5–C8 126°, C6–C5–C8 89°, C5–C6–C7 88°, C6–C7–C8 89°, C5–C8–C7 87°, C5–C8–C9 118°, C7–C8–C9 115°, C8–C9–C10 127°, C8–C9–S13 123°, C10–C9–S13 110°, C9–C10–C11 113°, C10–C11–C12 112°, C11–C12–S13 111°, C9–S13–C12 93°